**Effects of one substituent (computed, gas phase)**

Length of the C=O bond

substituent      molecule              length of the C=O bond (Å)
phenoxy          O=C(OCBr)OCOc1ccccc1  1.195
trifluoromethyl  O=C(OCBr)OCC(F)(F)F   1.195
cyano            N#CCOC(=O)OCBr        1.196
H                COC(=O)OCBr           1.199
acetyl           CC(=O)COC(=O)OCBr     1.199
2-furyl          O=C(OCBr)OCc1ccco1    1.199
methylthio       CSCOC(=O)OCBr         1.200

substituent      molecule              length of the C=O bond (Å)
fluoro           O=C(CCl)OCF           1.192
cyano            N#CCOC(=O)CCl         1.193
acetoxy          CC(=O)OCOC(=O)CCl     1.194
trifluoromethyl  O=C(CCl)OCC(F)(F)F    1.195
methoxycarbonyl  COC(=O)COC(=O)CCl     1.196
acetyl           CC(=O)COC(=O)CCl      1.196
methylsulfonyl   CS(=O)(=O)COC(=O)CCl  1.197
methoxy          COCOC(=O)CCl          1.197
H                COC(=O)CCl            1.197
mercapto         O=C(CCl)OCS           1.198
vinyl            C=CCOC(=O)CCl         1.198
phenyl           O=C(CCl)OCc1ccccc1    1.198
carbamoyl        NC(=O)COC(=O)CCl      1.199
amino            NCOC(=O)CCl           1.199
acetamido        CC(=O)NCOC(=O)CCl     1.201
tert-butyl       CC(C)(C)COC(=O)CCl    1.203
aminomethyl      NCCOC(=O)CCl          1.203
isopropyl        CC(C)COC(=O)CCl       1.203
ethyl            CCCOC(=O)CCl          1.203
dimethylamino    CN(C)COC(=O)CCl       1.206

Length of the C=S bond

substituent     molecule                           length of the C=S bond (Å)
chloro          N#CCNC(=S)NCl                      1.653
H               N#CCNC(N)=S                        1.654
4-nitrophenyl   N#CCNC(=S)Nc1ccc([N+](=O)[O-])cc1  1.657
isopropyl       CC(C)NC(=S)NCC#N                   1.662
benzyl          N#CCNC(=S)NCc1ccccc1               1.664
2-hydroxyethyl  N#CCNC(=S)NCCO                     1.665